**Calculated tautomeric equilibria (isolated molecules, 298.15 K, ±1.7 kJ/mol)**

tautomer A,tautomer B,ΔH (A to B) (kJ/mol),ΔG (A to B) (kJ/mol)
CCC1COC(C=O)C1,CCC1COC(=CO)C1,16.4,17.7
CC(=O)OC1CC1,C=C(O)OC1CC1,103.1,106.9
C=CC(=S)CCC(C)=O,C=CC(S)=CCC(C)=O,3.0,2.7
C=CC(=S)CCC(C)=O,C=CC(S)=CCC(=C)O,52.9,55.7
C=CC(=S)CCC(C)=O,C=CC(S)=CC=C(C)O,23.7,26.8
C=CC(=S)CCC(C)=O,C=CC(=S)CCC(=C)O,49.4,53.5
COCC(=O)COC,COC=C(O)COC,26.0,26.4